## Calculated conformers (isolated molecules, atoms numbered as in the SMILES, hydrogens last, machine-learned potential, ±0.4 kJ/mol)

### Nc1cc(C2CCC2)n[nH]1

conformer: shape | energy above the lowest (kJ/mol)
1: H11-N1-C2-C3 -118°; C3-C4-C5-C6 -56° | 0.0
2: H11-N1-C2-C3 -113°; C3-C4-C5-C6 152° | 0.9
3: H11-N1-C2-C3 -113°; C3-C4-C5-C6 -133° | 0.9
4: H11-N1-C2-C3 3°; C3-C4-C5-C6 -177° | 4.0
5: H11-N1-C2-C3 -121°; C3-C4-C5-C6 -58° | 5.7

### Nc1cc(O)[nH]n1

1: H8-N1-C2-C3 -169°; C3-C4-O5-H11 0° | 0.0
2: H8-N1-C2-C3 -168°; C3-C4-O5-H11 -177° | 10.6

### Nc1ccc(-c2cc(B(O)O)[nH]n2)cc1

1: H16-N1-C2-C3 27°; C4-C5-C6-C7 -6°; C7-C8-B9-O10 -179°; C8-B9-O10-H21 -180°; C8-B9-O11-H22 0° | 0.0
2: H16-N1-C2-C3 26°; C4-C5-C6-C7 -6°; C7-C8-B9-O10 180°; C8-B9-O10-H21 -180°; C8-B9-O11-H22 180° | 12.0
3: H16-N1-C2-C3 27°; C4-C5-C6-C7 -6°; C7-C8-B9-O10 -178°; C8-B9-O10-H21 1°; C8-B9-O11-H22 -179° | 13.8

### Nc1ccc(-c2cc(CCl)[nH]n2)cc1

1: H15-N1-C2-C3 -27°; C4-C5-C6-C7 -171°; C7-C8-C9-Cl10 -137° | 0.0
2: H15-N1-C2-C3 156°; C4-C5-C6-C7 172°; C7-C8-C9-Cl10 124° | 0.1
3: H15-N1-C2-C3 157°; C4-C5-C6-C7 -11°; C7-C8-C9-Cl10 138° | 0.2